## Electron affinities of radicals (computed, isolated molecules, 298.15 K, ±0.02 eV)

radical: anion | electron affinity (eV)
- CC#CC(=O)[CH]C=O: CC#CC(=O)[CH-]C=O | 3.011